Vibrations of FC(F)c1c(Cl)cc(C(F)(F)F)c2nocc12, C9H3ClF5NO (computed, isolated molecules, harmonic)

Harmonic vibrations (cm^-1): 12, 38, 52, 109, 126, 134, 164, 213, 226, 246, 285, 328, 334, 375, 424, 483, 516, 544, 548, 606, 621, 627, 645, 697, 721, 740, 784, 838, 857, 926, 931, 937, 1015, 1082, 1097, 1133, 1156, 1181, 1208, 1218, 1264, 1334, 1340, 1383, 1393, 1415, 1444, 1502, 1592, 1613, 1683, 3146, 3226, 3291
Zero-point energy: 71.2 kcal/mol
Entropy at 298.15 K (vibrations below 60 cm^-1 counted as 60): 498.4 J/(mol K)
Rotational constants (GHz): 0.623, 0.316, 0.225